## Electron affinities of radicals, computed (isolated molecules, 298.15 K, from a machine-learned potential, ±0.6 kcal/mol)

| radical | anion | electron affinity (kcal/mol) |
| --- | --- | --- |
| [CH2]C(=O)NCC=Cc1cccc(C(F)(F)F)c1 | [CH2-]C(=O)NCC=Cc1cccc(C(F)(F)F)c1 | 43.0 |
| CC(=O)[N]CC=Cc1cccc(C(F)(F)F)c1 | CC(=O)[N-]CC=Cc1cccc(C(F)(F)F)c1 | 71.4 |
| O=C([N]c1nnns1)Nc1nnccc1CCO | O=C([N-]c1nnns1)Nc1nnccc1CCO | 97.9 |
| O=C([N]c1nnccc1CCO)Nc1nnns1 | O=C([N-]c1nnccc1CCO)Nc1nnns1 | 95.6 |
| CC(C)(C)N1CC([O])C1 | CC(C)(C)N1CC([O-])C1 | 48.7 |
| [O]B(O)CC[N+](=O)[O-] | O=[N+]([O-])CCB([O-])O | 83.6 |
| O=C([N]c1cnco1)C1NCC2CCCCCCC21 | O=C([N-]c1cnco1)C1NCC2CCCCCCC21 | 67.9 |
| O=C(Nc1cnco1)[C]1NCC2CCCCCCC12 | O=C(Nc1cnco1)[C-]1NCC2CCCCCCC12 | 34.4 |
| O=C(Nc1cnco1)C1[N]CC2CCCCCCC21 | O=C(Nc1cnco1)C1[N-]CC2CCCCCCC21 | 41.0 |
| O=C[C](C=CC(=O)O)C(F)F | O=C[C-](C=CC(=O)O)C(F)F | 73.8 |
| [O]C(=O)C=CC(C=O)C(F)F | O=CC(C=CC(=O)[O-])C(F)F | 93.9 |
| COC(C)([O])CF | COC(C)([O-])CF | 62.6 |
| CC(C)N(N)C1C[N]CNCC1B(O)OCCO | CC(C)N(N)C1C[N-]CNCC1B(O)OCCO | 29.4 |
| CC(C)N(N)C1CNC[N]CC1B(O)OCCO | CC(C)N(N)C1CNC[N-]CC1B(O)OCCO | 29.3 |
| CC(C)N(N)C1CNCNCC1B([O])OCCO | CC(C)N(N)C1CNCNCC1B([O-])OCCO | 68.5 |
| CC(C)N(N)C1CNCNCC1B(O)OCC[O] | CC(C)N(N)C1CNCNCC1B(O)OCC[O-] | 57.5 |
| [S]CSCS | [S-]CSCS | 60.1 |
| O=[N+]([O-])C1=Cc2ccccc2[N]1 | O=[N+]([O-])c1cc2ccccc2[n-]1 | 76.2 |